## Calculated conformers (isolated molecules, atoms numbered as in the SMILES, hydrogens last, ±0.4 kJ/mol)

### CC(C)(C)[C@H]1CCN(S(C)(=O)=O)C1

conformer,shape,ΔE (kJ/mol)
1,C1-C2-C5-C6 -176°; C7-N8-S9-C10 -74°,0.0
2,C1-C2-C5-C6 65°; C7-N8-S9-C10 100°,2.9
3,C1-C2-C5-C6 -176°; C7-N8-S9-C10 141°,3.1
4,C1-C2-C5-C6 -53°; C7-N8-S9-C10 -84°,3.7
5,C1-C2-C5-C6 -177°; C7-N8-S9-C10 150°,6.2

### CC(C)(C)[C@H]1CCN([N+](=O)[O-])C1

conformer,shape,ΔE (kJ/mol)
1,C1-C2-C5-C6 -178°; C7-N8-N9-O10 -165°,0.0
2,C1-C2-C5-C6 -58°; C7-N8-N9-O10 160°,1.0
3,C1-C2-C5-C6 179°; C7-N8-N9-O10 -152°,12.8

### CC(C)(C)[C@H]1CCN(c2ccccc2)C1

conformer,shape,ΔE (kJ/mol)
1,C1-C2-C5-C6 -57°; C7-N8-C9-C10 9°,0.0
2,C1-C2-C5-C6 65°; C7-N8-C9-C10 -15°,1.2
3,C1-C2-C5-C6 62°; C7-N8-C9-C10 -168°,5.5
4,C1-C2-C5-C6 -178°; C7-N8-C9-C10 157°,6.4

### CC(C)(C)N1CC[C@H](C#N)C1

conformer,shape,ΔE (kJ/mol)
1,C1-C2-N5-C6 60°,0.0
2,C1-C2-N5-C6 63°,2.1
3,C1-C2-N5-C6 178°,3.3

### CC(C)[C@H]1CCN(Br)C1

conformer,shape,ΔE (kJ/mol)
1,C1-C2-C4-C5 64°,0.0
2,C1-C2-C4-C5 -173°,2.8
3,C1-C2-C4-C5 55°,2.8
4,C1-C2-C4-C5 -54°,5.5
5,C1-C2-C4-C5 -59°,7.7